Conformers of CO[C@H](CN(C)C)OC(C)=O (computed, isolated molecules, atoms numbered as in the SMILES, hydrogens last, machine-learned potential, ±0.4 kJ/mol)

{"conformer": "1", "shape": "C1-O2-C3-C4 -172°; O2-C3-C4-N5 -177°; C3-C4-N5-C6 -75°; O2-C3-O8-C9 -140°; C3-O8-C9-C10 -173°", "energy_above_the_lowest_kj_per_mol": 0.0}
{"conformer": "2", "shape": "C1-O2-C3-C4 -167°; O2-C3-C4-N5 82°; C3-C4-N5-C6 -153°; O2-C3-O8-C9 -157°; C3-O8-C9-C10 178°", "energy_above_the_lowest_kj_per_mol": 6.1}
{"conformer": "3", "shape": "C1-O2-C3-C4 -174°; O2-C3-C4-N5 153°; C3-C4-N5-C6 -171°; O2-C3-O8-C9 -104°; C3-O8-C9-C10 180°", "energy_above_the_lowest_kj_per_mol": 7.2}
{"conformer": "4", "shape": "C1-O2-C3-C4 -171°; O2-C3-C4-N5 174°; C3-C4-N5-C6 -58°; O2-C3-O8-C9 -110°; C3-O8-C9-C10 179°", "energy_above_the_lowest_kj_per_mol": 8.1}
{"conformer": "5", "shape": "C1-O2-C3-C4 -169°; O2-C3-C4-N5 81°; C3-C4-N5-C6 -63°; O2-C3-O8-C9 -156°; C3-O8-C9-C10 178°", "energy_above_the_lowest_kj_per_mol": 8.4}